## Computed proton affinities (isolated molecules, 298.15 K, ±0.02 eV)

### Cc1nccc(N)n1

ion formed: atom; proton affinity (eV)
Cc1nc(N)cc[nH+]1: N; 10.038
Cc1nccc(N)[nH+]1: N; 9.637
Cc1nccc([NH3+])n1: N; 8.689

### CC(=O)NCS(=O)(=O)NCC#N

CC(=[OH+])NCS(=O)(=O)NCC#N: O; 9.004
CC(=O)NCS(=O)(=O)NCC#[NH+]: N; 8.290

### CC(=O)c1ccc(CN)cn1

CC(=O)c1ccc(CN)c[nH+]1: N; 9.906
CC(=[OH+])c1ccc(CN)cn1: O; 9.291
CC(=O)c1ccc(C[NH3+])cn1: N; 9.244

### CCCC=CCC(N)=O

CCCC=CCC(N)=[OH+]: O; 9.310

### C#CCC=CC=Cc1ccc(OC)cc1

C#CCC=CC=Cc1ccc([OH+]C)cc1: O; 8.241

### COC(=O)c1cccc(N(C)C)c1C1CC1

COC(=O)c1cccc([NH+](C)C)c1C1CC1: N; 10.051
COC(=[OH+])c1cccc(N(C)C)c1C1CC1: O; 9.337
C[OH+]C(=O)c1cccc(N(C)C)c1C1CC1: O; 8.454